Geometry, computed (gas phase, Å, at the energy minimum):

**CC(=O)[C@@H]1O[C@H]1N(C)C, C6H11NO2**

20
CC(=O)[C@@H]1O[C@H]1N(C)C C6H11NO2
H 1.43 -2.01 -0.80
N -0.08 -1.52 0.54
C 0.52 0.67 -0.66
H -1.00 2.14 -2.57
C 0.14 2.11 -0.77
H 2.03 -1.40 0.76
H -1.43 0.02 0.16
H 1.34 -3.02 0.64
O 0.85 2.95 -0.26
C 1.26 -2.01 0.27
C -0.44 -0.33 -0.14
H -1.96 1.88 -1.13
H -0.23 -2.41 2.42
C -1.12 2.44 -1.53
H 0.33 -0.73 2.47
H 1.58 0.49 -0.54
H -1.37 -1.10 2.13
O -0.18 -0.26 -1.51
C -0.35 -1.42 1.97
H -1.31 3.51 -1.46

Rotational constants (GHz): 3.159, 0.926, 0.892

**C[S@@](=O)C[C@](N)([SiH3])C#N, C4H10N2OSSi**

19
C[S@@](=O)C[C@](N)([SiH3])C#N C4H10N2OSSi
H 1.61 -1.75 -0.79
C 1.96 -1.90 0.23
H 3.02 -2.09 0.24
H -0.44 2.57 -0.80
C -0.08 -0.21 1.01
H -2.86 1.56 -1.27
H -0.41 0.33 1.90
O 2.38 0.70 0.44
H -2.90 1.01 1.10
S 1.73 -0.40 1.20
H -0.51 -1.21 1.01
C -0.52 0.61 -0.21
C -0.06 0.02 -1.47
H 1.43 -2.71 0.72
Si -2.43 0.60 -0.24
N -0.12 2.01 -0.03
N 0.21 -0.44 -2.50
H -2.90 -0.76 -0.55
H 0.89 2.06 0.01

Rotational constants (GHz): 1.826, 0.821, 0.755

**O=[N+]([O-])[C@@H]1CCC[C@@H](Oc2ccoc2Cl)CC1, C11H14ClNO4**

31
O=[N+]([O-])[C@@H]1CCC[C@@H](Oc2ccoc2Cl)CC1 C11H14ClNO4
C 1.93 1.48 -0.43
Cl 1.03 2.20 -2.96
C 1.02 -0.41 0.67
C -1.25 0.43 -0.17
H 0.05 -1.75 -1.59
H 2.90 1.83 1.58
C -0.11 -2.30 -0.66
O -3.33 -0.42 1.52
H -0.76 -0.22 1.85
N -3.42 -0.68 0.32
C 1.72 2.38 -1.43
C 2.58 2.20 0.62
C -0.29 0.30 1.01
O -4.47 -0.89 -0.26
C -2.14 -0.77 -0.47
H -0.68 0.63 -1.07
C 2.71 3.47 0.17
H -2.20 -2.89 -0.64
H 1.91 -2.23 0.07
H -1.89 1.30 -0.01
H 0.06 -3.35 -0.90
H 3.13 4.36 0.60
H -1.59 -2.32 0.90
H 0.69 -2.40 1.32
C 0.92 -1.89 0.38
O 1.62 0.16 -0.51
H 1.72 -0.27 1.50
C -1.55 -2.14 -0.18
O 2.21 3.60 -1.09
H -2.48 -0.72 -1.50
H -0.05 1.30 1.37

Rotational constants (GHz): 0.712, 0.242, 0.227

**COC(=O)CC(C)(C)c1cc2c(cc1CO)[C@@H](C(=O)OC)C2, C17H22O5**

44
COC(=O)CC(C)(C)c1cc2c(cc1CO)[C@@H](C(=O)OC)C2 C17H22O5
H 2.59 -1.23 0.25
C 0.45 1.05 -1.09
H 0.66 -1.44 2.94
C -1.94 2.16 3.42
O 3.82 2.01 -3.33
C -0.78 -0.61 0.10
C 1.64 0.43 -0.77
H -3.26 -1.39 2.39
C 4.64 1.64 -4.45
C -2.22 -1.27 2.11
C -0.77 0.56 -0.68
H 3.10 2.09 -0.85
H 4.94 2.57 -4.91
H -1.73 1.97 4.47
H -3.38 -2.92 0.30
H -0.31 -3.03 1.42
H 0.93 2.13 -2.97
H 4.07 1.03 -5.15
C 0.45 -1.24 0.42
H -2.71 2.91 3.31
O -2.47 0.98 2.80
C -1.65 -0.08 2.82
O -0.57 -0.05 3.36
C 1.12 2.15 -1.90
H -2.50 -2.43 -1.15
O 3.55 -0.18 -2.91
C 0.61 -2.47 1.30
H -1.69 1.07 -0.94
H 5.50 1.08 -4.11
C 2.49 1.46 -1.49
H -1.02 2.46 2.92
H -3.25 0.74 0.51
H -1.66 -3.27 0.14
C -2.15 -1.16 0.56
H 1.01 3.17 -1.53
H -4.24 -0.70 0.46
C 3.33 0.97 -2.63
H -1.67 -2.14 2.46
H 1.32 -3.15 0.81
C -3.31 -0.26 0.11
C 1.67 -0.72 -0.02
H -3.37 -0.21 -0.98
C -2.43 -2.53 -0.07
O 1.18 -2.16 2.55

Rotational constants (GHz): 0.510, 0.149, 0.143

**C#C[C@@]12N[C@@H](F)C[C@@]1(C#N)CCC[C@H]2C(F)(F)F, C12H12F4N2**

30
C#C[C@@]12N[C@@H](F)C[C@@]1(C#N)CCC[C@H]2C(F)(F)F C12H12F4N2
H 1.85 -0.73 -0.08
H -0.30 -1.49 1.95
C -1.55 -0.71 -0.15
H -3.67 -1.35 0.36
H -1.30 1.08 1.64
C 0.87 -1.14 0.19
C -2.68 -1.04 0.13
C 1.39 1.61 -0.33
C -0.19 -0.27 -0.52
C 0.66 -1.03 1.70
H 1.71 0.81 2.12
C -0.26 1.35 1.45
F 1.15 -2.68 -1.58
H 0.07 1.62 -3.04
C -0.89 1.92 -1.07
C -0.62 1.12 -2.36
N -0.12 -0.17 -1.97
H -0.66 2.97 -1.18
N 2.47 1.94 -0.57
F 1.92 -3.22 0.36
H 0.44 0.43 3.27
H 1.43 -1.60 2.21
C -0.01 1.21 -0.04
F -0.20 -3.26 -0.00
H -0.12 2.38 1.77
F -1.82 1.00 -3.06
C 0.92 -2.58 -0.26
C 0.69 0.42 2.21
H 0.78 -0.39 -2.35
H -1.94 1.80 -0.80

Rotational constants (GHz): 0.580, 0.398, 0.346

**C=CC/C=C/OCC(=C)N, C8H13NO**

23
C=CC/C=C/OCC(=C)N C8H13NO
H -3.75 3.36 1.45
H 0.79 0.40 -1.29
C -3.54 2.30 1.50
C 0.27 -0.44 1.14
H -2.88 -0.21 1.69
H 4.27 -0.80 -1.70
H 3.10 -2.11 -3.44
O 1.28 -0.79 0.31
H 1.28 -2.29 -3.18
H 0.55 -0.57 2.17
C 2.22 -1.87 -2.87
H -4.37 1.62 1.32
C -0.94 0.01 0.80
C 1.03 -0.65 -1.08
C -1.97 0.38 1.83
H 0.19 -1.28 -1.38
N 3.41 -0.39 -1.38
C -2.32 1.83 1.77
C 2.27 -1.05 -1.82
H 3.42 -0.26 -0.38
H -1.22 0.15 -0.24
H -1.51 2.53 1.94
H -1.57 0.14 2.82

Rotational constants (GHz): 3.701, 0.432, 0.421